Calculated molecules in contact (isolated molecules, best geometry found, against the relaxed molecules far apart, machine-learned potential, ±0.1 kcal/mol):

| pair | binding energy (kcal/mol) | closest contact |
| --- | --- | --- |
| O[C@@H](Cl)CS with CCl | 2.5 | H···Cl 2.45 Å |
| COC(=S)C[SiH3] with Cl | 4.5 | S···H 2.42 Å |
| CC(=O)CC=O with CCl | 4.6 | O···H 2.33 Å |
| CC#C/C=C/P with N#Cc1ccccc1 | 4.9 | C···H 2.78 Å |
| NC(=O)[C@@H](O)S with CF | 5.9 | H···F 1.96 Å |
| N[C@@H](Br)CCS with CC(C)=O | 6.4 | H···O 2.06 Å |

15
O[C@@H](Cl)CS and CCl, binding energy 2.5 kcal/mol
O 0.5347 -0.3839 -1.2417
C 0.0404 -1.3329 -0.3774
Cl -0.3027 -2.8911 -1.2535
C 1.0744 -1.6174 0.6865
S 1.2973 -0.2161 1.8153
H -0.2054 0.0100 -1.7160
H -0.9199 -1.0457 0.0475
H 2.0334 -1.7832 0.1997
H 0.8126 -2.5067 1.2499
H 0.2644 -0.5029 2.6146
C -0.8177 2.5402 -0.3280
Cl -2.0331 1.5535 -1.1904
H -0.3275 3.1737 -1.0571
H -1.3410 3.1362 0.4095
H -0.1098 1.8663 0.1412

16
COC(=S)C[SiH3] and Cl, binding energy 4.5 kcal/mol
C -1.7646 1.4354 -0.8115
O -0.6394 1.2050 0.0468
C -0.5602 0.0542 0.6975
S -1.6495 -1.1725 0.5887
C 0.6806 -0.0044 1.5119
Si 2.1285 -0.6817 0.4979
H -1.6470 2.4570 -1.1538
H -1.7455 0.7432 -1.6487
H -2.6884 1.3093 -0.2532
H 0.9457 0.9943 1.8604
H 0.5303 -0.6680 2.3603
H 3.3272 -0.6531 1.3566
H 1.8327 -2.0639 0.0875
H 2.3405 0.1679 -0.6863
Cl -0.2447 -1.5381 -2.7961
H -0.8465 -1.5847 -1.6579

17
CC(=O)CC=O and CCl, binding energy 4.6 kcal/mol
C 1.9601 0.1484 -0.2660
C 0.6645 -0.4842 0.1452
O 0.2071 -0.3762 1.2633
C -0.0774 -1.2857 -0.9084
C -0.5369 -2.6142 -0.3595
O -0.4321 -3.6502 -0.9674
H 2.6584 -0.6252 -0.5885
H 1.7845 0.8051 -1.1183
H 2.3807 0.7126 0.5602
H 0.5045 -1.4432 -1.8132
H -0.9670 -0.7005 -1.1592
H -0.9763 -2.5794 0.6489
C -1.4677 2.4295 1.0656
Cl -1.0800 2.2943 -0.6706
H -1.0565 3.3646 1.4264
H -2.5461 2.4208 1.1681
H -1.0197 1.5835 1.5731